**Calculated reaction enthalpies from bond strengths (gas phase, 298.15 K, bond dissociation enthalpies in kcal/mol, machine-learned potential, ±0.5 kcal/mol)**

COCSC(=O)CN + CCl (chloromethane) → CSC(=O)CN + COCCl
Broken: S-C in COCSC(=O)CN 73.2, C-Cl in CCl (chloromethane) 83.6
Formed: S-C in CSC(=O)CN 76.3, C-Cl in COCCl 83.4
ΔH = 156.8 - 159.7 = -2.9 kcal/mol

O=C1CCC(Br)O1 + BrBr (bromine) → O=C1OC(Br)CC1Br + Br (hydrogen bromide)
Broken: C-H in O=C1CCC(Br)O1 96.0, Br-Br in BrBr (bromine) 46.0
Formed: C-Br in O=C1OC(Br)CC1Br 61.2, H-Br in Br (hydrogen bromide) 87.2
ΔH = 142.0 - 148.4 = -6.4 kcal/mol